Distorted molecules: computed positions (Å) and forces (meV/Å, ±9); atoms in the order of the SMILES, hydrogens last

COCC(=O)[S@@](C)=O

Energy above the relaxed shape: 1046 meV

16
positions, forces
C 2.474 0.953 0.183 4320 5266 4484
O 1.282 1.620 0.299 -1184 -880 -914
C 0.400 0.885 -0.485 -1229 240 -230
C -0.041 -0.408 0.168 -37 -17 46
O 0.341 -0.851 1.213 -29 16 -5
S -1.263 -1.360 -0.855 -2 26 -37
C -2.501 -1.379 0.451 1 24 16
O -1.737 -0.454 -1.930 5 -23 12
H 3.206 1.769 0.887 -1481 -2294 -1815
H 2.624 0.097 0.753 -424 -1950 424
H 2.990 1.038 -0.719 167 -371 -1961
H -0.494 1.482 -0.669 -95 -64 -49
H 0.810 0.639 -1.474 -20 49 40
H -2.062 -1.841 1.332 3 -3 -2
H -2.815 -0.357 0.650 5 -13 -5
H -3.336 -1.967 0.081 -1 -6 -4

C#CC/C=C(/O)Cc1ccc(F)cc1

Energy above the relaxed shape: 1799 meV

25
positions, forces
C -3.592 0.111 1.468 20 -14 -8
C -2.872 -0.822 1.216 -23 31 6
C -1.975 -1.944 0.923 -11 -23 8
C -0.630 -1.783 1.575 37 10 -38
C 0.516 -1.509 0.942 -39 -11 50
O 1.702 -1.345 1.602 3 11 -5
C 0.715 -1.299 -0.526 -20 -1 -5
C 0.911 0.163 -0.859 21 -132 17
C -0.138 1.067 -0.693 -901 -764 415
C 0.026 2.414 -0.991 -4506 -2585 1883
C 1.224 2.582 -1.395 1391 11189 -2484
F 1.424 4.146 -1.743 -357 -2779 618
C 2.321 1.978 -1.625 3724 -4172 -394
C 2.136 0.632 -1.323 637 -1037 -6
H -4.232 0.929 1.691 3 -5 -1
H -1.876 -2.043 -0.157 -2 2 3
H -2.448 -2.864 1.274 7 3 -3
H -0.613 -1.862 2.657 -2 -1 -6
H 1.544 -1.396 2.548 6 -1 0
H -0.132 -1.696 -1.081 4 9 4
H 1.598 -1.860 -0.830 7 -2 -4
H -1.093 0.723 -0.316 -4 -109 23
H -0.777 3.124 -0.869 457 168 -174
H 3.268 2.355 -1.984 -428 322 74
H 2.960 -0.057 -1.446 -22 -110 27